Bonds broken and formed (computed, gas phase, 298.15 K, bond dissociation enthalpies in kJ/mol, from a machine-learned potential, ±2 kJ/mol)

Cc1ccc(CC(CN)CO)cc1 + ClCl (chlorine) → Cc1ccc(CC(Cl)(CN)CO)cc1 + Cl (hydrogen chloride): ΔH -138 kJ/mol
  broken: C-H in Cc1ccc(CC(CN)CO)cc1 407, Cl-Cl in ClCl (chlorine) 242
  formed: C-Cl in Cc1ccc(CC(Cl)(CN)CO)cc1 356, H-Cl in Cl (hydrogen chloride) 431

NC(=O)C(O)C=CC(F)(F)F + C (methane) → CC(O)C=CC(F)(F)F + NC=O (formamide): ΔH 34 kJ/mol
  broken: C-C in NC(=O)C(O)C=CC(F)(F)F 289, C-H in C (methane) 438
  formed: C-C in CC(O)C=CC(F)(F)F 300, C-H in NC=O (formamide) 393

S=C=NCc1ccc(Cl)cc1 + ClCl (chlorine) → Cl (hydrogen chloride) + S=C=NCc1ccc(Cl)cc1Cl: ΔH -122 kJ/mol
  broken: H-C in S=C=NCc1ccc(Cl)cc1 473, Cl-Cl in ClCl (chlorine) 242
  formed: H-Cl in Cl (hydrogen chloride) 431, C-Cl in S=C=NCc1ccc(Cl)cc1Cl 406

CC#CC(=O)CC(=O)CF + ClCl (chlorine) → O=C(CF)CCl + CC#CC(=O)Cl: ΔH -86 kJ/mol
  broken: C-C in CC#CC(=O)CC(=O)CF 314, Cl-Cl in ClCl (chlorine) 242
  formed: C-Cl in O=C(CF)CCl 308, C-Cl in CC#CC(=O)Cl 334